**Computed conformers (isolated molecules, atoms numbered as in the SMILES, hydrogens last, machine-learned potential, ±0.1 kcal/mol)**

NC(=O)/C=C/C=N/c1ccccc1:

conformer	shape	ΔE (kcal/mol)
1	H14-N1-C2-O3 173°; N1-C2-C4-C5 178°; C4-C5-C6-N7 179°; C6-N7-C8-C9 -43°	0.00
2	H14-N1-C2-O3 9°; N1-C2-C4-C5 -19°; C4-C5-C6-N7 180°; C6-N7-C8-C9 -142°	0.56
3	H14-N1-C2-O3 173°; N1-C2-C4-C5 180°; C4-C5-C6-N7 -3°; C6-N7-C8-C9 -42°	1.44
4	H14-N1-C2-O3 -10°; N1-C2-C4-C5 25°; C4-C5-C6-N7 8°; C6-N7-C8-C9 41°	3.60

NC(=O)/C=C\C=N/c1ccccc1:

conformer	shape	ΔE (kcal/mol)
1	H14-N1-C2-O3 -173°; N1-C2-C4-C5 -172°; C4-C5-C6-N7 -172°; C6-N7-C8-C9 63°	0.00
2	H14-N1-C2-O3 -164°; N1-C2-C4-C5 43°; C4-C5-C6-N7 -170°; C6-N7-C8-C9 61°	1.39

CC(=O)CC(=N)OCC(C)C:

conformer	shape	ΔE (kcal/mol)
1	C1-C2-C4-C5 65°; C2-C4-C5-N6 88°; C4-C5-O7-C8 178°; C5-O7-C8-C9 -178°; O7-C8-C9-C10 -175°	0.00
2	C1-C2-C4-C5 42°; C2-C4-C5-N6 -121°; C4-C5-O7-C8 -179°; C5-O7-C8-C9 175°; O7-C8-C9-C10 -62°	0.06
3	C1-C2-C4-C5 -180°; C2-C4-C5-N6 0°; C4-C5-O7-C8 -180°; C5-O7-C8-C9 -179°; O7-C8-C9-C10 -176°; hydrogen bond N6-H···O3 2.04 Å	0.11
4	C1-C2-C4-C5 -62°; C2-C4-C5-N6 -80°; C4-C5-O7-C8 -178°; C5-O7-C8-C9 -177°; O7-C8-C9-C10 -175°	0.25
5	C1-C2-C4-C5 -41°; C2-C4-C5-N6 121°; C4-C5-O7-C8 180°; C5-O7-C8-C9 -180°; O7-C8-C9-C10 -60°	0.30

C[S@](=O)[C@H]1CCOC1=O:

conformer	shape	ΔE (kcal/mol)
1	C1-S2-C4-C5 170°	0.00
2	C1-S2-C4-C5 170°	0.64
3	C1-S2-C4-C5 79°	1.49
4	C1-S2-C4-C5 72°	2.00
5	C1-S2-C4-C5 -86°	5.14